# Calculated geometry and vibrations (isolated molecules, Å, at the energy minimum)

## CC(C)[C@@H]1C=CCC[C@H]1CO, C10H18O

Frequencies (harmonic, cm-1): 19, 68, 103, 151, 206, 224, 236, 249, 268, 273, 306, 367, 399, 422, 442, 497, 582, 629, 693, 741, 814, 857, 899, 902, 928, 948, 964, 973, 991, 1001, 1024, 1058, 1084, 1104, 1126, 1131, 1153, 1184, 1214, 1230, 1242, 1259, 1294, 1311, 1324, 1352, 1374, 1377, 1383, 1389, 1407, 1414, 1422, 1425, 1435, 1486, 1493, 1498, 1502, 1514, 1515, 1518, 1700, 3000, 3006, 3010, 3015, 3019, 3032, 3035, 3040, 3058, 3066, 3103, 3107, 3110, 3111, 3113, 3151, 3173, 3846
Zero-point energy: 166.0 kcal/mol
Entropy at 298.15 K (vibrations below 60 cm^-1 counted as 60): 445.3 J/(mol K)
Rotational constants (GHz): 1.224, 0.987, 0.671

29
C10H18O
C -0.8525 -2.5347 -0.5031
H -2.7212 -1.5149 -0.1300
H 2.0806 0.4571 -1.7447
C 0.6116 -2.3145 -0.2637
H -3.0497 0.8812 -0.1091
C 1.0272 1.3486 -0.0733
C 0.2971 0.0861 0.4329
H 2.0295 1.6948 1.8219
C -1.1218 -0.0604 -0.1337
O -2.2063 1.0532 1.7782
H 0.1948 0.2077 1.5179
H -1.7172 2.0125 0.0868
H -1.0567 -2.5403 -1.5784
H 0.3460 2.1905 0.0707
H 2.1758 -1.0921 0.3569
H -1.0796 0.0366 -1.2248
H 1.8699 2.2028 -1.8701
C 2.2711 1.6427 0.7602
H 1.2838 -3.1442 -0.4464
H 3.0362 0.8778 0.6239
H -1.6388 -1.6169 1.2599
C 1.1094 -1.1568 0.1763
H -2.6108 0.2300 2.0573
C 1.3878 1.2777 -1.5535
C -2.0721 1.0222 0.3637
H 0.5129 1.1277 -2.1851
H 2.7100 2.5960 0.4657
H -1.1425 -3.5204 -0.1345
C -1.6746 -1.4503 0.1784

## CN[C@@H](O)Cc1ccnc(/C=N/O)n1, C8H12N4O2

Frequencies (harmonic, cm-1): 25, 60, 74, 76, 122, 153, 162, 204, 222, 266, 289, 311, 344, 395, 442, 453, 466, 509, 553, 600, 638, 663, 704, 798, 808, 818, 847, 882, 960, 1001, 1008, 1010, 1013, 1023, 1060, 1092, 1124, 1150, 1163, 1191, 1208, 1242, 1248, 1260, 1311, 1331, 1351, 1379, 1413, 1438, 1460, 1464, 1479, 1491, 1498, 1512, 1535, 1600, 1625, 1679, 2997, 3027, 3034, 3096, 3106, 3126, 3164, 3182, 3212, 3509, 3671, 3833
Zero-point energy: 131.7 kcal/mol
Entropy at 298.15 K (vibrations below 60 cm^-1 counted as 60): 490.0 J/(mol K)
Rotational constants (GHz): 0.899, 0.428, 0.298

26
C8H12N4O2
H -0.4882 2.2870 2.6202
H 3.8137 -1.1796 -2.1404
N -0.4557 1.2909 2.8042
H -0.2735 -2.0653 -3.8684
C -0.5180 -1.4665 -2.9981
C 2.8200 -0.9016 -1.8147
C 0.9858 0.9808 0.8939
C 1.3114 0.1627 -0.3228
C 2.6269 -0.1502 -0.6707
H 1.7850 0.8761 1.6264
O -2.6056 -1.7222 -3.6085
H -0.3576 -0.4647 1.7564
H -1.6948 1.4792 4.4719
H -1.2886 0.4910 -0.1312
N 0.2968 -0.2621 -1.0753
H 0.9357 2.0347 0.6036
C -0.3436 0.6120 1.5478
C -1.6483 0.9017 3.5515
H -1.5650 -0.1507 3.8208
O -1.4372 0.9484 0.7101
N -1.7211 -1.1719 -2.6904
C 0.5890 -0.9863 -2.1598
H -3.4593 -1.4347 -3.2763
H 3.4587 0.1785 -0.0658
N 1.8077 -1.3305 -2.5755
H -2.5744 1.0433 2.9912

## NC[C@@]1(/C=N/O)CC[C@H](Cl)C1, C7H13ClN2O

Frequencies (harmonic, cm-1): 44, 88, 140, 146, 176, 196, 241, 296, 318, 346, 361, 385, 400, 414, 471, 532, 612, 674, 740, 807, 858, 878, 890, 942, 953, 960, 977, 992, 1022, 1042, 1086, 1097, 1122, 1141, 1184, 1199, 1238, 1288, 1290, 1294, 1309, 1336, 1344, 1357, 1372, 1425, 1443, 1480, 1488, 1502, 1506, 1656, 1698, 3004, 3040, 3058, 3061, 3066, 3106, 3108, 3124, 3126, 3130, 3510, 3596, 3843
Zero-point energy: 128.0 kcal/mol
Entropy at 298.15 K (vibrations below 60 cm^-1 counted as 60): 438.2 J/(mol K)
Rotational constants (GHz): 1.308, 0.659, 0.522

24
C7H13ClN2O
H 3.5199 1.6779 -2.0049
H -0.4779 1.7303 1.0817
H -1.0909 -0.2914 -1.8857
H 1.6286 -1.5857 -0.1832
C 1.0608 -1.0653 0.5952
H -0.5416 -1.8228 -1.2195
H -3.0878 -1.0432 -0.7184
C -2.1916 -0.8666 -0.1288
C 0.8651 0.9187 -0.9313
Cl -2.6886 1.7631 -0.6086
C -2.1918 0.4843 0.5653
H -0.5775 0.2147 1.9507
H 2.6156 0.1191 1.1276
C 0.1210 -0.0659 -0.0805
C -0.7408 0.6805 0.9782
N 1.9002 -0.4202 1.5976
N 2.1229 0.8311 -1.1025
C -0.9085 -0.8310 -0.9568
H 0.4393 -1.8080 1.1010
H 2.3715 -1.1158 2.1588
H 0.2985 1.7142 -1.4139
O 2.5784 1.8545 -1.9519
H -2.1291 -1.6387 0.6424
H -2.8955 0.5661 1.3874

## NC[C@@]1(/C=N\O)CC[C@H](Cl)C1, C7H13ClN2O

Frequencies (harmonic, cm-1): 46, 76, 114, 132, 191, 203, 244, 270, 317, 326, 350, 413, 427, 452, 544, 606, 641, 689, 769, 796, 854, 867, 884, 895, 924, 945, 949, 988, 1017, 1032, 1083, 1096, 1118, 1152, 1174, 1200, 1240, 1292, 1295, 1300, 1332, 1338, 1346, 1355, 1367, 1383, 1414, 1479, 1488, 1501, 1518, 1661, 1700, 3032, 3036, 3058, 3077, 3079, 3117, 3126, 3130, 3131, 3171, 3502, 3587, 3842
Zero-point energy: 128.2 kcal/mol
Entropy at 298.15 K (vibrations below 60 cm^-1 counted as 60): 438.3 J/(mol K)
Rotational constants (GHz): 1.366, 0.704, 0.608

24
C7H13ClN2O
N -1.5926 -1.0554 -1.7824
H -1.2919 -1.2819 1.3307
H 1.8495 0.7031 0.6227
C 0.8770 1.0388 0.2710
C 0.1273 1.7478 1.4004
C -0.5715 0.6172 2.1337
H -2.1716 -0.8179 -2.5760
H -1.0550 -1.8687 -2.0553
N 1.8344 -1.7275 -0.8438
H 0.4792 -2.3007 0.4572
H 3.0285 -0.9740 -2.0534
H -2.0151 0.1544 0.6368
H 0.0777 0.2213 -2.2234
O 2.2371 -0.6323 -1.6322
H -1.3445 0.9384 2.8243
Cl 0.6227 -0.2864 3.1402
H -0.6472 2.4055 0.9965
H -1.2850 0.9607 -1.3798
C -0.6888 0.0495 -1.4658
H 1.0500 1.6828 -0.5893
H 0.7735 2.3389 2.0451
C -0.0085 -0.1843 -0.1101
C 0.7933 -1.4631 -0.1544
C -1.0786 -0.2662 1.0075

## COC(=O)[C@@H]1CC[C@H](Cl)C1=O, C7H9ClO3

Frequencies (harmonic, cm-1): 27, 41, 97, 139, 151, 177, 219, 236, 319, 343, 374, 484, 517, 600, 632, 695, 729, 776, 855, 892, 929, 945, 988, 1029, 1055, 1097, 1149, 1176, 1186, 1194, 1209, 1232, 1259, 1268, 1298, 1338, 1349, 1384, 1479, 1488, 1497, 1507, 1510, 1793, 1817, 3042, 3066, 3069, 3083, 3131, 3139, 3145, 3153, 3186
Zero-point energy: 97.9 kcal/mol
Entropy at 298.15 K (vibrations below 60 cm^-1 counted as 60): 435.3 J/(mol K)
Rotational constants (GHz): 1.742, 0.602, 0.584

20
C7H9ClO3
C 0.7391 -0.9151 -0.7670
C -0.4692 -0.2334 -0.0987
H -0.7363 -2.9191 0.5280
H -1.0481 3.7448 -0.4864
H 0.5172 3.4482 -1.2636
O -0.7616 1.8160 -1.2019
C -0.5689 -0.8903 1.2747
H -1.5866 -0.9035 1.6563
H 0.0544 -0.3375 1.9757
C -0.0050 -2.2989 1.0529
O 0.2138 1.8805 0.8212
C -0.5464 3.2300 -1.3011
H 0.2745 -2.8042 1.9732
Cl 2.6022 -1.4979 1.0402
O 1.2376 -0.6129 -1.8146
H 1.4969 -2.9365 -0.4534
C 1.1763 -2.0789 0.1276
H -1.3284 -0.4746 -0.7280
H -0.9655 3.5195 -2.2571
C -0.2959 1.2639 -0.0781

## C=C/C=C(/C(=O)CC(=O)O)c1ccccc1, C13H12O3

Frequencies (harmonic, cm-1): 17, 35, 47, 61, 76, 92, 112, 182, 208, 232, 259, 308, 334, 407, 409, 425, 445, 492, 547, 604, 625, 637, 671, 682, 712, 722, 790, 809, 854, 865, 889, 934, 940, 954, 958, 976, 984, 993, 1011, 1018, 1030, 1050, 1098, 1138, 1175, 1199, 1199, 1209, 1235, 1278, 1308, 1321, 1354, 1362, 1387, 1423, 1458, 1471, 1478, 1533, 1615, 1626, 1654, 1661, 1717, 1835, 3047, 3120, 3150, 3166, 3174, 3181, 3182, 3192, 3201, 3212, 3248, 3459
Zero-point energy: 137.9 kcal/mol
Entropy at 298.15 K (vibrations below 60 cm^-1 counted as 60): 518.5 J/(mol K)
Rotational constants (GHz): 0.628, 0.380, 0.260

28
C13H12O3
H 0.8618 -0.8142 2.6627
O -0.8861 -3.9936 -2.2729
C 0.5005 -1.7644 0.3181
C -0.2303 -3.6556 -1.3264
C 0.5758 -0.0110 1.9929
H 0.9416 0.7493 4.5320
H -2.0292 0.9319 0.5361
C -0.0822 0.6557 -0.3170
H 1.0512 2.2366 -3.1000
H -2.7563 2.5670 -1.1695
C 0.3734 1.9512 -2.3081
H 0.2323 2.1351 1.8847
C 0.7795 1.0305 -1.3497
C -1.7650 2.1397 -1.2215
C 0.3472 -0.3346 0.7015
O 1.0037 -2.5737 1.0864
C -1.3571 1.2210 -0.2609
H 0.6270 2.5515 4.2642
C 0.6939 1.5550 3.8540
H -1.2184 3.2169 -2.9957
H -0.8894 -1.6332 -1.3189
H 0.7534 -4.0380 0.2308
C 0.4789 1.3193 2.5519
C -0.9009 2.5051 -2.2474
C 0.0158 -2.1754 -1.0533
H 0.7674 -1.8451 -1.7768
O 0.3366 -4.5346 -0.5033
H 1.7749 0.6077 -1.3940